**Reaction enthalpies from bond strengths, computed (isolated molecules, 298.15 K, bond dissociation enthalpies in kcal/mol, ±0.6 kcal/mol)**

CC(=O)OC1CC(c2ccccc2)OC1=O + hydrogen sulfide (S) → CC(=O)OS + O=C1CCC(c2ccccc2)O1: ΔH 15.9 kcal/mol
  broken: O-C in CC(=O)OC1CC(c2ccccc2)OC1=O 81.5, S-H in hydrogen sulfide (S) 90.9
  formed: O-S in CC(=O)OS 61.0, C-H in O=C1CCC(c2ccccc2)O1 95.5